Calculated forces (eV/Å, ±0.009) and positions (Å), distorted molecules. Atoms in the order of the SMILES, hydrogens last

**N#Cc1ccc([C@@H]2CC[C@@H](C(F)(F)F)C2)cc1**

Energy above the relaxed shape: 1.882 eV

N1: force (-0.489, -0.288, -1.301); at (-2.547, -2.504, -5.336)
C2: force (0.328, -0.456, 1.270); at (-2.141, -2.012, -4.382)
C3: force (0.312, 2.012, -2.361); at (-1.641, -1.595, -3.102)
C4: force (-0.838, -3.877, 5.135); at (-1.020, -0.278, -3.127)
C5: force (0.815, 0.713, -0.494); at (-0.541, 0.186, -1.926)
C6: force (-0.250, -0.124, 0.864); at (-0.657, -0.513, -0.715)
C7: force (-0.475, 0.640, -1.502); at (-0.108, -0.002, 0.608)
C8: force (-0.232, 1.314, 0.175); at (-0.633, 1.349, 1.002)
C9: force (2.691, 0.347, 0.705); at (0.211, 1.798, 2.155)
C10: force (-4.230, -4.105, 2.781); at (1.699, 1.250, 1.734)
C11: force (-1.426, -1.070, -0.160); at (2.334, 0.529, 2.933)
F12: force (-0.468, 0.427, 0.027); at (3.543, -0.004, 2.693)
F13: force (0.962, 1.081, -0.672); at (1.521, -0.545, 3.339)
F14: force (0.464, 0.372, 0.355); at (2.404, 1.310, 3.993)
C15: force (3.781, 0.155, -2.252); at (1.365, 0.223, 0.639)
C16: force (-0.441, -2.110, -3.788); at (-1.345, -1.692, -0.702)
C17: force (2.214, 5.122, 4.085); at (-1.784, -2.359, -2.002)
H18: force (0.475, 2.061, -3.838); at (-0.839, 0.209, -3.964)
H19: force (-0.232, 0.009, 0.154); at (0.051, 1.099, -1.952)
H20: force (-0.256, -0.845, 0.896); at (-0.375, -0.700, 1.355)
H21: force (-0.282, -0.308, -0.203); at (-0.473, 2.089, 0.209)
H22: force (-0.732, -0.214, -0.325); at (-1.655, 1.387, 1.327)
H23: force (-0.388, -1.336, 0.019); at (0.281, 2.917, 2.301)
H24: force (-0.091, 0.593, -0.420); at (-0.045, 1.267, 3.091)
H25: force (2.882, 3.400, -1.395); at (2.289, 1.978, 1.436)
H26: force (-1.054, 1.273, -0.301); at (2.002, -0.724, 0.763)
H27: force (-1.244, -1.430, 1.835); at (1.786, 0.750, -0.360)
H28: force (-0.057, -0.152, 0.960); at (-1.468, -2.309, 0.149)
H29: force (-1.740, -3.203, -0.248); at (-2.336, -3.180, -1.870)

**Cc1ccc(NC(=S)Nc2ccncc2)cc1**

Energy above the relaxed shape: 1.752 eV

C1: force (2.928, 6.103, -0.348); at (-3.453, -0.132, 3.385)
C2: force (-3.427, 0.172, 2.710); at (-2.024, -0.087, 2.734)
C3: force (-0.331, 0.875, -2.193); at (-1.628, 0.960, 1.965)
C4: force (1.209, -1.491, 1.747); at (-0.401, 0.988, 1.351)
C5: force (1.374, 1.598, -1.601); at (0.516, -0.058, 1.736)
N6: force (-5.154, 0.257, -1.889); at (1.902, 0.042, 1.235)
C7: force (1.593, -0.160, -2.262); at (2.214, 0.100, -0.075)
S8: force (-1.350, -0.058, 0.469); at (3.873, 0.190, -0.501)
N9: force (1.209, 0.012, 3.248); at (1.168, 0.010, -1.018)
C10: force (0.702, 0.528, 0.876); at (1.178, 0.006, -2.401)
C11: force (-0.718, -0.643, -0.233); at (0.061, -0.531, -3.002)
C12: force (-3.712, -1.702, 0.100); at (0.023, -0.466, -4.383)
N13: force (2.461, 1.785, -2.504); at (0.909, 0.083, -5.103)
C14: force (1.360, -0.403, 0.105); at (1.963, 0.660, -4.523)
C15: force (-1.538, -0.077, -1.361); at (2.205, 0.608, -3.150)
C16: force (1.327, -0.918, 1.194); at (0.140, -1.079, 2.572)
C17: force (1.314, -3.960, 0.782); at (-1.133, -0.996, 3.148)
H18: force (-0.628, -4.417, 2.354); at (-3.609, -0.900, 3.971)
H19: force (0.358, -1.409, -1.965); at (-3.571, 0.751, 4.184)
H20: force (-1.403, 0.099, -1.124); at (-4.179, 0.005, 2.654)
H21: force (-0.310, 0.424, 0.206); at (-2.345, 1.690, 1.647)
H22: force (0.280, 0.207, -0.444); at (-0.091, 1.835, 0.784)
H23: force (2.654, -0.526, 1.967); at (2.606, -0.133, 1.841)
H24: force (-0.249, -0.022, -0.515); at (0.317, -0.261, -0.546)
H25: force (0.724, 0.467, -0.093); at (-0.766, -1.033, -2.468)
H26: force (1.029, 0.273, 1.234); at (-0.856, -0.864, -4.990)
H27: force (-0.923, -0.175, 0.510); at (2.757, 1.071, -5.188)
H28: force (0.450, 0.086, 0.598); at (3.058, 1.096, -2.761)
H29: force (-1.368, 1.568, -0.744); at (0.886, -1.902, 2.901)
H30: force (0.139, 1.509, -0.825); at (-1.411, -1.875, 3.818)

**C=CC#[N+][O-]**

Energy above the relaxed shape: 0.112 eV

C1: force (-0.927, -2.459, -0.802); at (-0.574, -0.340, 1.352)
C2: force (1.304, 0.801, -2.144); at (0.017, 0.461, 0.509)
C3: force (-0.357, 0.301, 1.496); at (0.303, 0.095, -0.876)
N4: force (0.249, -0.153, -1.390); at (0.610, -0.034, -1.984)
O5: force (-0.156, 0.111, 0.875); at (0.894, -0.207, -3.162)
H6: force (-0.268, 0.396, 1.558); at (-0.754, -0.042, 2.330)
H7: force (0.237, 0.871, 0.402); at (-0.909, -1.346, 1.024)
H8: force (-0.082, 0.131, 0.004); at (0.392, 1.428, 0.804)

**CC[C@@H]1COC(=O)[C@H]1C1CC1**

Energy above the relaxed shape: 1.743 eV

C1: force (-0.052, -3.334, -2.771); at (0.181, -1.650, -2.493)
C2: force (0.705, 6.136, -4.391); at (0.043, -0.546, -1.590)
C3: force (-0.762, -3.169, 6.222); at (-0.176, -0.794, -0.246)
C4: force (1.535, -3.541, -1.836); at (-1.531, -1.569, 0.084)
O5: force (-0.307, -0.235, -1.250); at (-1.854, -1.397, 1.466)
C6: force (2.334, 1.801, 0.651); at (-1.277, -0.275, 1.870)
O7: force (-0.441, -0.450, -0.281); at (-1.403, 0.213, 2.961)
C8: force (-3.966, -0.354, -1.022); at (-0.298, 0.334, 0.769)
C9: force (2.067, -0.247, 0.775); at (0.891, 0.968, 1.256)
C10: force (-2.300, 0.212, -0.844); at (0.868, 2.366, 1.792)
C11: force (-0.029, -0.105, -0.907); at (1.519, 2.096, 0.475)
H12: force (0.524, 0.700, 0.153); at (-0.729, -2.308, -2.546)
H13: force (0.130, 0.269, -0.072); at (0.969, -2.358, -2.208)
H14: force (-0.060, -0.223, 1.301); at (0.359, -1.339, -3.567)
H15: force (-2.307, -1.583, 0.249); at (1.022, 0.182, -1.705)
H16: force (1.737, -0.672, 1.232); at (-0.862, 0.074, -2.063)
H17: force (-0.869, 0.916, -0.664); at (0.638, -1.498, 0.179)
H18: force (-0.501, 0.611, 0.407); at (-2.304, -1.283, -0.622)
H19: force (-0.151, 2.859, 1.032); at (-1.419, -2.763, -0.166)
H20: force (0.716, -0.272, 0.210); at (-1.003, 1.088, 0.306)
H21: force (-0.387, 0.753, 0.005); at (1.602, 0.228, 1.676)
H22: force (1.704, -0.660, 0.003); at (-0.159, 2.859, 1.827)
H23: force (0.581, 0.458, 1.180); at (1.534, 2.563, 2.571)
H24: force (0.402, -0.050, 0.859); at (1.037, 2.376, -0.483)
H25: force (-0.308, 0.178, -0.244); at (2.607, 2.092, 0.489)